Calculated vibrations (gas phase, harmonic):

COc1ncc(NOC(F)(F)F)cn1, C6H6F3N3O2

Frequencies (harmonic, cm-1): 21, 47, 54, 101, 144, 174, 186, 219, 267, 358, 377, 427, 439, 478, 504, 548, 591, 616, 637, 660, 688, 801, 825, 859, 877, 928, 966, 997, 1051, 1063, 1088, 1187, 1207, 1233, 1236, 1259, 1284, 1298, 1306, 1380, 1415, 1453, 1490, 1498, 1508, 1522, 1614, 1654, 3061, 3142, 3157, 3177, 3187, 3506
Zero-point energy: 85.4 kcal/mol
Entropy at 298.15 K (vibrations below 60 cm^-1 counted as 60): 464.5 J/(mol K)
Rotational constants (GHz): 2.339, 0.280, 0.268

COc1ncc(Oc2cc(N(C)C)cc(Cl)c2C)[nH]1, C13H16ClN3O2

Frequencies (harmonic, cm-1): 18, 30, 47, 57, 77, 93, 94, 124, 158, 167, 170, 190, 206, 224, 232, 249, 265, 280, 336, 360, 364, 385, 386, 424, 483, 516, 534, 564, 568, 604, 638, 662, 703, 711, 729, 746, 790, 824, 834, 840, 861, 924, 982, 1023, 1040, 1052, 1061, 1079, 1087, 1132, 1135, 1161, 1162, 1190, 1217, 1230, 1242, 1250, 1259, 1284, 1285, 1335, 1388, 1403, 1420, 1444, 1461, 1469, 1484, 1493, 1495, 1498, 1499, 1502, 1509, 1519, 1520, 1534, 1548, 1605, 1626, 1655, 1667, 2988, 2993, 3046, 3059, 3087, 3090, 3105, 3136, 3139, 3145, 3162, 3176, 3232, 3242, 3279, 3676
Zero-point energy: 175.8 kcal/mol
Entropy at 298.15 K (vibrations below 60 cm^-1 counted as 60): 600.8 J/(mol K)
Rotational constants (GHz): 0.529, 0.190, 0.150

COc1ncc(S(=O)(=O)[C@]2(F)SCCCCC[C@@H]2Cl)c(F)c1C#N, C14H15ClF2N2O3S2

Frequencies (harmonic, cm-1): 26, 30, 40, 74, 91, 101, 114, 120, 130, 143, 145, 153, 170, 188, 195, 206, 228, 244, 249, 263, 278, 280, 295, 317, 331, 355, 370, 404, 421, 430, 439, 444, 466, 482, 523, 555, 561, 597, 627, 635, 669, 689, 695, 739, 751, 772, 800, 818, 832, 870, 886, 897, 965, 981, 992, 994, 1028, 1054, 1074, 1084, 1132, 1142, 1148, 1178, 1184, 1186, 1202, 1214, 1224, 1252, 1276, 1287, 1297, 1304, 1310, 1343, 1349, 1354, 1377, 1398, 1403, 1409, 1417, 1440, 1467, 1482, 1492, 1496, 1497, 1506, 1509, 1512, 1522, 1609, 1644, 2291, 3024, 3038, 3048, 3053, 3062, 3064, 3070, 3096, 3100, 3102, 3117, 3123, 3156, 3189, 3211
Zero-point energy: 179.6 kcal/mol
Entropy at 298.15 K (vibrations below 60 cm^-1 counted as 60): 666.7 J/(mol K)
Rotational constants (GHz): 0.356, 0.129, 0.122

COc1ncc(S)cc1NC(C)=O, C8H10N2O2S

Frequencies (harmonic, cm-1): 45, 54, 74, 84, 98, 119, 139, 183, 199, 228, 266, 320, 353, 377, 396, 469, 536, 560, 573, 594, 644, 663, 697, 775, 819, 907, 939, 943, 955, 976, 1028, 1058, 1062, 1128, 1187, 1205, 1209, 1265, 1278, 1307, 1356, 1406, 1440, 1455, 1478, 1493, 1498, 1504, 1512, 1562, 1632, 1639, 1760, 2702, 3056, 3061, 3132, 3143, 3164, 3172, 3193, 3249, 3633
Zero-point energy: 110.0 kcal/mol
Entropy at 298.15 K (vibrations below 60 cm^-1 counted as 60): 493.8 J/(mol K)
Rotational constants (GHz): 0.791, 0.544, 0.324